# Bridge cut from diamond, C76H86, heated, 1.5 ps at each temperature, computed

temperature (K): 300, 700, 1100, 1600, 2200
bonds left from before heating: 100%, 100%, 100%, 100%, 100%
pieces: 1, 1, 1, 1, 1
outcome: holds its shape, holds its shape, holds its shape, holds its shape, holds its shape

* * *

# Pretzel cut from different solids and heated, 1.5 ps at each temperature

cut from         atoms        300 K                         700 K                         1100 K                        1600 K                        2200 K
germanium        Ge93H138     holds its shape               holds its shape               holds its shape               holds its shape               loses a piece
silicon carbide  C57H144Si55  holds its shape               holds its shape               holds its shape               holds its shape               holds its shape
zinc sulfide     Zn27S27      loses its shape without heat  loses its shape without heat  loses its shape without heat  loses its shape without heat  loses its shape without heat
diamond          C100H138     holds its shape               holds its shape               holds its shape               holds its shape               holds its shape
silicon          H134Si103    holds its shape               holds its shape               holds its shape               holds its shape               holds its shape

* * *

# Rocket cut from silicon, H44Si46, heated, 1.5 ps at each temperature

temperature (K),bonds left from before heating,pieces,outcome
300,100%,1,holds its shape
700,100%,1,holds its shape
1100,100%,1,holds its shape
1600,100%,1,holds its shape
2200,100%,1,holds its shape

* * *

# Six-legged bug cut from calcium oxide, Ca33O33

Root-mean-square spreads of the atoms along three axes (Å): as cut 4.6 × 4.4 × 2.2, relaxed 3.7 × 3.2 × 1.8

Energy released: 81.9 eV, ±2%